Conformers of CC(=O)CC(=O)/C=C/F, calculated (isolated molecules, atoms numbered as in the SMILES, hydrogens last, from a machine-learned potential, ±0.4 kJ/mol)

conformer	shape	ΔE (kJ/mol)
1	C1-C2-C4-C5 78°; C2-C4-C5-O6 -98°; C4-C5-C7-C8 -6°	0.00
2	C1-C2-C4-C5 88°; C2-C4-C5-O6 -109°; C4-C5-C7-C8 175°	4.08
3	C1-C2-C4-C5 164°; C2-C4-C5-O6 -113°; C4-C5-C7-C8 173°	8.21